Calculated conformers (gas phase, atoms numbered as in the SMILES, hydrogens last, ±0.4 kJ/mol)

**N[C@]12C[C@H](C(=O)O)[C@H]1CC[C@H](/N=C/c1cnsn1)CS2**

conformer: shape | relative energy (kJ/mol)
- 1: H21-N1-C2-C3 -69°; C3-C4-C5-O6 -35°; C4-C5-O7-H26 177°; C10-C11-N12-C13 116°; N12-C13-C14-C15 0° | 0.00
- 2: H21-N1-C2-C3 167°; C3-C4-C5-O6 130°; C4-C5-O7-H26 -1°; C10-C11-N12-C13 114°; N12-C13-C14-C15 -1°; hydrogen bond O7-H···N1 1.82 Å | 0.62
- 3: H21-N1-C2-C3 162°; C3-C4-C5-O6 -136°; C4-C5-O7-H26 178°; C10-C11-N12-C13 115°; N12-C13-C14-C15 1° | 6.23
- 4: H21-N1-C2-C3 -84°; C3-C4-C5-O6 -101°; C4-C5-O7-H26 -178°; C10-C11-N12-C13 125°; N12-C13-C14-C15 1° | 7.25
- 5: H21-N1-C2-C3 -69°; C3-C4-C5-O6 -39°; C4-C5-O7-H26 178°; C10-C11-N12-C13 -71°; N12-C13-C14-C15 1° | 9.76

**NC(=O)[C@H]1SCC[C@H]1O**

- 1: H10-N1-C2-O3 6°; N1-C2-C4-S5 12°; C7-C8-O9-H18 -178°; hydrogen bond O9-H···O3 2.17 Å | 0.00
- 2: H10-N1-C2-O3 178°; N1-C2-C4-S5 9°; C7-C8-O9-H18 95°; hydrogen bond O9-H···O3 1.84 Å | 2.09
- 3: H10-N1-C2-O3 166°; N1-C2-C4-S5 50°; C7-C8-O9-H18 173°; hydrogen bond O9-H···O3 1.96 Å | 3.40
- 4: H10-N1-C2-O3 11°; N1-C2-C4-S5 64°; C7-C8-O9-H18 68°; hydrogen bond O9-H···O3 1.93 Å | 5.87
- 5: H10-N1-C2-O3 -168°; N1-C2-C4-S5 -111°; C7-C8-O9-H18 68°; hydrogen bond N1-H···O9 2.00 Å | 16.05

**NC(=O)[C@H]1SCC[C@@H]1O**

- 1: H10-N1-C2-O3 3°; N1-C2-C4-S5 -2°; C7-C8-O9-H18 -167°; hydrogen bond O9-H···O3 2.11 Å | 0.00
- 2: H10-N1-C2-O3 -177°; N1-C2-C4-S5 6°; C7-C8-O9-H18 -72° | 7.14
- 3: H10-N1-C2-O3 14°; N1-C2-C4-S5 76°; C7-C8-O9-H18 67° | 15.48